Calculated positions (Å), a relaxed molecule. Atoms in the order of the SMILES, hydrogens last

atom	x (Å)	y (Å)	z (Å)
C1	1.715	-0.242	0.747
S2	1.283	0.257	-0.887
O3	1.174	-0.913	-1.703
O4	2.131	1.343	-1.274
C5	-0.360	0.952	-0.692
C6	-1.381	-0.056	-0.318
F7	-1.901	-0.751	-1.316
N8	-1.716	-0.228	0.893
O9	-2.670	-1.230	1.029
H10	0.986	-0.961	1.110
H11	2.694	-0.706	0.655
H12	1.765	0.633	1.388
H13	-0.584	1.387	-1.666
H14	-0.297	1.735	0.058
H15	-2.841	-1.222	1.975

Bonds of each atom but hydrogen, with their lengths:
C1: S2 1.762, H10 1.086, H11 1.087, H12 1.086
S2: C1 1.762, O3 1.431, O4 1.431, C5 1.795
O3: S2 1.431
O4: S2 1.431
C5: S2 1.795, C6 1.483, H13 1.090, H14 1.086
C6: C5 1.483, F7 1.323, N8 1.268
F7: C6 1.323
N8: C6 1.268, O9 1.390
O9: N8 1.390, H15 0.961

Double bonds: S2=O3, S2=O4, C6=N8

C6=N8 Z: F7 and O9 on the same side

SMILES: CS(=O)(=O)C/C(F)=N/O